Conformers (computed, gas phase, atoms numbered as in the SMILES, hydrogens last, from a machine-learned potential, ±0.1 kcal/mol)

CS(=O)(=O)c1cnc(F)cn1

conformer,shape,relative energy (kcal/mol)
1,C1-S2-C5-C6 128°,0.00
2,C1-S2-C5-C6 180°,1.19

CC[C@@H]1CC[C@@H](OCc2cnc(SCNC)c(O)c2)[C@@H](F)[C@H](O)N1

conformer,shape,relative energy (kcal/mol)
1,C1-C2-C3-C4 -167°; C5-C6-O7-C8 -154°; C6-O7-C8-C9 174°; O7-C8-C9-C10 107°; N11-C12-S13-C14 -30°,0.00
2,C1-C2-C3-C4 73°; C5-C6-O7-C8 -158°; C6-O7-C8-C9 162°; O7-C8-C9-C10 133°; N11-C12-S13-C14 13°,1.15
3,C1-C2-C3-C4 -174°; C5-C6-O7-C8 -157°; C6-O7-C8-C9 174°; O7-C8-C9-C10 147°; N11-C12-S13-C14 31°,4.11
4,C1-C2-C3-C4 -57°; C5-C6-O7-C8 -153°; C6-O7-C8-C9 62°; O7-C8-C9-C10 54°; N11-C12-S13-C14 -35°,5.22
5,C1-C2-C3-C4 -69°; C5-C6-O7-C8 -78°; C6-O7-C8-C9 -66°; O7-C8-C9-C10 136°; N11-C12-S13-C14 -10°,6.12

CC[C@@H]1CC[C@@H](OCc2cnc(SCNC)c(O)c2)[C@H](F)[C@@H](O)N1

conformer,shape,relative energy (kcal/mol)
1,C1-C2-C3-C4 -65°; C5-C6-O7-C8 -146°; C6-O7-C8-C9 -170°; O7-C8-C9-C10 70°; N11-C12-S13-C14 -32°,0.00
2,C1-C2-C3-C4 -57°; C5-C6-O7-C8 -169°; C6-O7-C8-C9 172°; O7-C8-C9-C10 112°; N11-C12-S13-C14 -33°,2.55
3,C1-C2-C3-C4 -175°; C5-C6-O7-C8 -151°; C6-O7-C8-C9 -179°; O7-C8-C9-C10 96°; N11-C12-S13-C14 -140°; hydrogen bond O18-H···N15 1.70 Å,2.73
4,C1-C2-C3-C4 -64°; C5-C6-O7-C8 -93°; C6-O7-C8-C9 -66°; O7-C8-C9-C10 -51°; N11-C12-S13-C14 51°,3.47
5,C1-C2-C3-C4 -173°; C5-C6-O7-C8 -86°; C6-O7-C8-C9 -70°; O7-C8-C9-C10 140°; N11-C12-S13-C14 48°,4.14

CC[C@@H]1CC[C@@H](OCc2cnc(SCNC)c(O)c2)[C@H](F)[C@H](O)N1

conformer,shape,relative energy (kcal/mol)
1,C1-C2-C3-C4 -176°; C5-C6-O7-C8 -166°; C6-O7-C8-C9 -91°; O7-C8-C9-C10 131°; N11-C12-S13-C14 -58°; hydrogen bond N15-H···O23 2.22 Å,0.00
2,C1-C2-C3-C4 180°; C5-C6-O7-C8 -116°; C6-O7-C8-C9 67°; O7-C8-C9-C10 65°; N11-C12-S13-C14 16°,1.16
3,C1-C2-C3-C4 70°; C5-C6-O7-C8 -73°; C6-O7-C8-C9 176°; O7-C8-C9-C10 125°; N11-C12-S13-C14 41°,1.26
4,C1-C2-C3-C4 -168°; C5-C6-O7-C8 -72°; C6-O7-C8-C9 -179°; O7-C8-C9-C10 -132°; N11-C12-S13-C14 47°,2.05
5,C1-C2-C3-C4 -59°; C5-C6-O7-C8 -153°; C6-O7-C8-C9 68°; O7-C8-C9-C10 -129°; N11-C12-S13-C14 -139°; hydrogen bond O18-H···N15 1.71 Å,4.11

CS[C@@H](Br)CCO

conformer,shape,relative energy (kcal/mol)
1,C1-S2-C3-Br4 66°; S2-C3-C5-C6 173°; C3-C5-C6-O7 -58°; C5-C6-O7-H16 172°,0.00
2,C1-S2-C3-Br4 68°; S2-C3-C5-C6 68°; C3-C5-C6-O7 60°; C5-C6-O7-H16 -175°,0.56
3,C1-S2-C3-Br4 65°; S2-C3-C5-C6 168°; C3-C5-C6-O7 -58°; C5-C6-O7-H16 -71°,0.62
4,C1-S2-C3-Br4 -69°; S2-C3-C5-C6 169°; C3-C5-C6-O7 -59°; C5-C6-O7-H16 171°,0.70
5,C1-S2-C3-Br4 -68°; S2-C3-C5-C6 59°; C3-C5-C6-O7 60°; C5-C6-O7-H16 -173°,0.92

CC(C)/C=C/[N+](=O)[O-]

conformer,shape,relative energy (kcal/mol)
1,C1-C2-C4-C5 119°; C4-C5-N6-O7 0°,0.00
2,C1-C2-C4-C5 -122°; C4-C5-N6-O7 2°,0.13